## Calculated electron affinities of radicals (gas phase, 298.15 K, machine-learned potential, ±0.02 eV)

| radical | anion | electron affinity (eV) |
| --- | --- | --- |
| CC1CCCC(Cc2ccccc2)[N]1 | CC1CCCC(Cc2ccccc2)[N-]1 | 1.184 |
| CN(C)c1ccc2nc([NH])[nH]c2c1 | CN(C)c1ccc2nc([NH-])[nH]c2c1 | 1.980 |
| CN(C)c1ccc2c(c1)[N]C(N)=N2 | CN(C)c1ccc2nc(N)[n-]c2c1 | 2.324 |
| NC(=O)N(C(=O)[CH]OCc1cnc2ccccc2n1)c1nnno1 | NC(=O)N(C(=O)[CH-]OCc1cnc2ccccc2n1)c1nnno1 | 2.876 |